Distorted molecules: computed positions (Å) and forces (kcal/mol/Å, ±0.2); atoms in the order of the SMILES, hydrogens last

C=C[C@H](OC=N)C(C)=O:

Energy above the relaxed shape: 3.5 kcal/mol

C1: at (1.284, 0.990, 2.162); force (0.1, 0.0, 0.2)
C2: at (0.864, -0.114, 1.552); force (-0.7, -0.3, -0.7)
C3: at (-0.142, -0.104, 0.445); force (0.8, -0.5, 0.1)
O4: at (-1.136, -1.074, 0.767); force (0.1, -0.1, 0.0)
C5: at (-2.158, -1.126, -0.096); force (-0.8, 0.3, -0.8)
N6: at (-2.249, -0.353, -1.095); force (0.9, -0.4, 1.1)
C7: at (0.565, -0.472, -0.870); force (1.7, 0.1, 1.2)
C8: at (1.074, 0.691, -1.670); force (63.7, -40.4, 29.9)
O9: at (0.722, -1.625, -1.183); force (-0.2, -1.3, -0.2)
H10: at (2.042, 0.952, 2.930); force (0.2, 0.0, 0.2)
H11: at (0.877, 1.960, 1.910); force (-0.1, 0.4, -0.1)
H12: at (1.267, -1.087, 1.804); force (0.1, 0.0, 0.0)
H13: at (-0.604, 0.877, 0.340); force (-0.2, 0.5, 0.0)
H14: at (-2.859, -1.901, 0.199); force (0.2, 0.2, -0.1)
H15: at (-3.093, -0.555, -1.617); force (-0.5, -0.1, -0.3)
H16: at (0.283, 1.185, -2.037); force (-67.8, 42.7, -32.0)
H17: at (1.703, 0.337, -2.480); force (1.1, -0.5, 0.8)
H18: at (1.630, 1.377, -1.031); force (1.5, -0.8, 0.7)

Bond to hydrogen, length, relaxed length, force on H away from its neighbour:
C1–H10 1.080 1.080 0.3
C1–H11 1.082 1.082 0.4
C2–H12 1.083 1.083 0.0
C3–H13 1.089 1.089 0.5
C5–H14 1.086 1.086 -0.3
N6–H15 1.013 1.013 0.6
C8–H16 1.002 1.090 86.3
C8–H17 1.085 1.085 0.2
C8–H18 1.090 1.090 0.7

CC(=O)[C@H]1CO[C@H](C=[N+]=[N-])C1:

Energy above the relaxed shape: 36.6 kcal/mol

C1: at (-2.233, 1.840, -0.760); force (67.8, 125.1, 64.8)
C2: at (-1.688, 0.546, -0.724); force (-18.8, -124.0, -33.5)
O3: at (-2.453, -0.384, -1.084); force (39.3, 27.5, 20.3)
C4: at (-0.224, 0.270, -0.339); force (-50.4, -22.4, 35.2)
C5: at (-0.192, 0.219, 1.277); force (22.0, 33.1, -33.6)
O6: at (0.078, -1.058, 1.681); force (11.0, -24.6, -27.3)
C7: at (0.986, -1.597, 0.581); force (-68.7, 9.1, 28.6)
C8: at (2.313, -1.184, 0.813); force (18.1, 50.0, -70.2)
N9: at (2.785, -0.321, -0.088); force (-53.8, -121.2, 139.4)
N10: at (3.227, 0.409, -0.747); force (66.4, 114.9, -113.3)
C11: at (0.280, -1.157, -0.688); force (-19.1, 10.4, -14.6)
H12: at (-1.992, 2.409, 0.318); force (-7.9, -28.8, -60.4)
H13: at (-3.260, 1.922, -0.846); force (-42.6, -5.3, -14.7)
H14: at (-1.652, 2.453, -1.522); force (-20.7, -11.7, 19.3)
H15: at (0.327, 1.107, -0.698); force (20.8, 8.6, -5.9)
H16: at (0.592, 0.910, 1.571); force (8.6, 4.7, 5.1)
H17: at (-1.085, 0.585, 1.707); force (-26.7, 2.9, 11.2)
H18: at (0.876, -2.605, 0.769); force (-4.0, -52.8, 3.5)
H19: at (2.949, -1.488, 1.555); force (31.4, -13.0, 34.1)
H20: at (-0.599, -1.843, -0.945); force (28.7, 25.5, 11.6)
H21: at (0.946, -1.080, -1.549); force (-1.3, -7.9, 0.5)

Bond to hydrogen, length, relaxed length, force on H away from its neighbour:
C1–H12 1.243 1.091 -67.1
C1–H13 1.034 1.085 43.1
C1–H14 1.138 1.091 -29.8
C4–H15 1.064 1.091 19.5
C5–H16 1.086 1.093 10.6
C5–H17 1.057 1.088 28.1
C7–H18 1.031 1.088 52.7
C8–H19 1.023 1.077 48.1
C11–H20 1.144 1.087 -39.9
C11–H21 1.091 1.088 -1.7

C#CCCSCS(C)(=O)=O:

Energy above the relaxed shape: 124.1 kcal/mol

C1: at (-1.652, 1.304, -3.083); force (-536.0, 306.3, -293.5)
C2: at (-0.854, 0.813, -2.609); force (488.7, -281.6, 250.8)
C3: at (0.467, 0.189, -2.155); force (-161.4, 140.0, 130.7)
C4: at (1.064, 1.013, -1.008); force (-57.9, 57.6, -1.4)
S5: at (-0.247, 1.370, 0.511); force (87.3, 87.7, -56.6)
C6: at (-0.774, -0.151, 0.789); force (-203.6, -12.4, -52.8)
S7: at (0.065, -1.395, 1.440); force (97.4, 25.1, 16.1)
C8: at (0.620, -0.700, 3.004); force (-24.5, -64.4, 13.3)
O9: at (1.166, -1.599, 0.564); force (31.1, -1.1, -6.0)
O10: at (-0.796, -2.445, 1.618); force (-70.8, -84.6, 30.2)
H11: at (-2.673, 1.809, -3.583); force (86.1, -39.9, 40.7)
H12: at (1.085, 0.178, -2.841); force (134.3, -15.9, -155.3)
H13: at (0.284, -0.623, -1.653); force (-20.7, -123.5, 35.9)
H14: at (1.445, 1.982, -1.346); force (-14.4, 4.1, 5.8)
H15: at (1.862, 0.549, -0.582); force (45.2, -37.9, 31.0)
H16: at (-1.836, 0.011, 1.370); force (58.7, -12.1, -15.5)
H17: at (-1.365, -0.525, -0.213); force (40.0, 0.6, 48.1)
H18: at (1.192, 0.163, 2.813); force (8.3, 27.1, -1.2)
H19: at (1.272, -1.502, 3.452); force (-15.8, 18.5, -8.9)
H20: at (-0.320, -0.598, 3.617); force (27.7, 6.4, -11.5)

Bond to hydrogen, length, relaxed length, force on H away from its neighbour:
C1–H11 1.244 1.062 -103.2
C3–H12 0.923 1.091 205.4
C3–H13 0.972 1.089 125.6
C4–H14 1.095 1.090 -3.2
C4–H15 1.017 1.086 65.8
C6–H16 1.221 1.088 -60.0
C6–H17 1.222 1.091 -59.0
C8–H18 1.053 1.086 26.9
C8–H19 1.127 1.086 -25.9
C8–H20 1.127 1.087 -28.8

FC(F)(F)OC1=CCC[C@H]1c1ccc(Cl)cc1:

Energy above the relaxed shape: 39.7 kcal/mol

F1: at (0.346, -3.062, -1.634); force (-45.3, -16.7, 3.6)
C2: at (1.480, -2.479, -1.746); force (27.4, 31.3, -56.2)
F3: at (2.396, -3.255, -1.290); force (28.8, -17.7, 13.5)
F4: at (1.722, -2.322, -3.125); force (-7.9, -2.7, 37.6)
O5: at (1.560, -1.295, -1.113); force (17.4, -22.7, 5.0)
C6: at (0.644, -0.350, -1.400); force (29.9, 43.6, 58.9)
C7: at (-0.304, -0.305, -2.288); force (-0.9, 13.7, -31.5)
C8: at (-0.984, 0.999, -2.138); force (-81.9, 19.5, -37.6)
C9: at (-0.199, 1.875, -1.194); force (54.6, -1.6, 3.1)
C10: at (0.732, 0.890, -0.355); force (-164.7, -83.7, -110.5)
C11: at (0.176, 0.464, 0.916); force (17.8, 13.4, 53.1)
C12: at (0.786, 1.040, 2.044); force (-49.4, -7.6, 37.3)
C13: at (0.189, 0.783, 3.355); force (79.0, 51.0, -33.5)
C14: at (-0.836, -0.071, 3.474); force (-56.8, -28.2, 12.5)
Cl15: at (-1.582, -0.387, 5.024); force (7.1, 3.3, 2.8)
C16: at (-1.481, -0.661, 2.396); force (59.1, 16.8, -64.0)
C17: at (-0.885, -0.401, 1.103); force (-58.7, -38.6, -16.6)
H18: at (-0.448, -0.985, -3.117); force (-5.1, -0.6, 6.7)
H19: at (-2.059, 0.791, -1.849); force (22.4, 7.2, 9.5)
H20: at (-1.211, 1.544, -3.108); force (18.1, -15.5, 18.1)
H21: at (0.460, 2.551, -1.803); force (-10.0, -15.6, 12.2)
H22: at (-0.718, 2.510, -0.517); force (-20.4, 8.0, 7.4)
H23: at (1.644, 1.161, -0.292); force (142.9, 48.6, 12.2)
H24: at (1.534, 1.817, 1.876); force (-0.5, -9.6, 10.4)
H25: at (0.617, 1.308, 4.226); force (-8.6, -11.7, -11.2)
H26: at (-2.268, -1.365, 2.465); force (-14.4, -7.4, 7.2)
H27: at (-1.347, -0.903, 0.139); force (20.1, 23.3, 50.2)

Bond to hydrogen, length, relaxed length, force on H away from its neighbour:
C7–H18 1.082 1.078 -4.1
C8–H19 1.132 1.092 -20.2
C8–H20 1.136 1.090 -26.5
C9–H21 1.123 1.089 -21.9
C9–H22 1.063 1.088 19.4
C10–H23 0.953 1.091 151.3
C12–H24 1.092 1.083 -8.8
C13–H25 1.103 1.080 -17.7
C16–H26 1.058 1.079 16.1
C17–H27 1.181 1.083 -58.7

Cc1ccc([C@H](NC(C)C)C(=O)O)cc1:

Energy above the relaxed shape: 149.7 kcal/mol

C1: at (2.129, 1.563, -3.672); force (-151.9, -69.1, -6.5)
C2: at (1.062, 0.992, -2.508); force (110.6, 137.1, -130.0)
C3: at (0.276, 1.882, -1.896); force (-11.7, -30.6, 44.3)
C4: at (-0.444, 1.426, -0.861); force (-116.1, 39.6, 62.8)
C5: at (-0.557, 0.083, -0.527); force (48.0, 19.2, -37.6)
C6: at (-1.450, -0.386, 0.501); force (10.1, -108.5, 13.3)
N7: at (-0.847, -1.077, 1.603); force (79.8, -86.8, 38.3)
C8: at (0.479, -0.482, 2.295); force (-55.0, 61.1, -194.8)
C9: at (0.962, -1.495, 3.066); force (148.8, -72.8, 76.0)
C10: at (0.039, 0.783, 2.889); force (-78.6, 4.2, -46.2)
C11: at (-2.493, -1.504, -0.014); force (4.6, 416.4, 16.8)
O12: at (-2.372, -2.565, -0.118); force (29.3, -345.4, -24.3)
O13: at (-3.499, -0.706, -0.533); force (10.6, -13.5, 16.9)
C14: at (0.312, -0.755, -1.209); force (-2.5, 135.6, -62.8)
C15: at (1.033, -0.260, -2.359); force (11.2, -186.8, 79.3)
H16: at (1.354, 1.452, -4.560); force (49.1, 8.4, 25.4)
H17: at (2.968, 0.946, -3.801); force (25.8, -6.9, 0.6)
H18: at (2.148, 2.545, -3.423); force (28.2, 67.3, 6.1)
H19: at (0.229, 2.857, -2.085); force (4.8, 87.2, -25.3)
H20: at (-1.282, 2.130, -0.326); force (53.9, -32.7, -29.1)
H21: at (-1.968, 0.336, 0.967); force (-49.3, 67.1, 18.6)
H22: at (-0.581, -2.168, 1.350); force (-20.5, 84.0, 10.5)
H23: at (1.257, -0.267, 1.349); force (-40.1, -7.4, 53.9)
H24: at (0.402, -1.688, 3.926); force (-33.0, -21.4, 22.9)
H25: at (2.014, -1.123, 3.666); force (-54.2, -22.6, -44.5)
H26: at (1.238, -2.408, 2.421); force (-10.4, 26.8, 32.5)
H27: at (-0.437, 1.510, 2.176); force (18.7, -18.9, -1.2)
H28: at (0.809, 1.280, 3.288); force (61.5, 42.6, 50.1)
H29: at (-0.824, 0.593, 3.498); force (1.2, -3.8, 27.3)
H30: at (-4.036, -1.389, -0.876); force (-42.5, -16.5, -26.3)
H31: at (0.124, -1.667, -1.031); force (-8.2, -164.2, 24.2)
H32: at (1.762, -0.926, -2.879); force (-22.1, 11.3, 8.6)

Bond to hydrogen, length, relaxed length, force on H away from its neighbour:
C1–H16 1.184 1.091 -52.0
C1–H17 1.049 1.087 24.6
C1–H18 1.013 1.088 67.3
C3–H19 0.994 1.083 90.1
C4–H20 1.218 1.082 -68.8
C6–H21 1.003 1.090 82.4
N7–H22 1.151 1.013 -86.7
C8–H23 1.244 1.098 -67.4
C9–H24 1.044 1.090 40.5
C9–H25 1.267 1.089 -72.7
C9–H26 1.151 1.091 -41.9
C10–H27 1.124 1.090 -19.4
C10–H28 1.000 1.089 88.6
C10–H29 1.073 1.090 15.2
O13–H30 0.934 0.965 46.2
C14–H31 0.948 1.083 164.1
C15–H32 1.116 1.083 -25.2

CN(C)CSSCO:

Energy above the relaxed shape: 16.8 kcal/mol

C1: at (-1.858, 0.849, 0.128); force (-0.4, 0.4, 0.1)
N2: at (-0.433, 0.565, 0.004); force (-0.4, -2.2, 2.5)
C3: at (0.354, 1.603, 0.658); force (-0.2, -0.2, -0.8)
C4: at (-0.068, 0.429, -1.397); force (1.0, 2.3, -1.9)
S5: at (1.554, -0.331, -1.659); force (3.5, 20.7, -12.9)
S6: at (1.174, -2.285, -1.612); force (3.1, -8.7, 69.2)
C7: at (1.311, -2.333, 0.572); force (-18.0, -16.3, -11.2)
O8: at (0.167, -1.902, 1.230); force (16.1, -9.0, -22.5)
H9: at (-2.432, 0.045, -0.330); force (0.1, 0.1, 0.0)
H10: at (-2.132, 1.799, -0.349); force (0.0, 0.0, -0.2)
H11: at (-2.120, 0.904, 1.183); force (-0.1, 0.2, 0.3)
H12: at (1.413, 1.379, 0.550); force (0.1, 0.0, 0.1)
H13: at (0.107, 1.628, 1.717); force (0.0, 0.1, 0.3)
H14: at (0.155, 2.593, 0.225); force (0.1, -0.3, 0.0)
H15: at (-0.810, -0.186, -1.901); force (0.6, -0.4, -0.4)
H16: at (-0.011, 1.405, -1.902); force (-1.1, 0.3, 1.0)
H17: at (1.473, -3.383, 0.817); force (-2.8, 0.5, -6.0)
H18: at (2.200, -1.755, 0.834); force (-1.6, 6.3, -17.5)
H19: at (-0.063, -1.018, 0.870); force (0.1, 6.3, -0.2)

Bond to hydrogen, length, relaxed length, force on H away from its neighbour:
C1–H9 1.089 1.089 -0.1
C1–H10 1.098 1.098 0.1
C1–H11 1.088 1.088 0.3
C3–H12 1.088 1.088 0.1
C3–H13 1.088 1.088 0.3
C3–H14 1.099 1.099 -0.3
C4–H15 1.088 1.088 0.0
C4–H16 1.100 1.100 -0.2
C7–H17 1.090 1.090 -2.2
C7–H18 1.092 1.092 -2.2
O8–H19 0.982 0.982 5.7

O=C(C[C@H]1CO1)/N=C\CCO:

Energy above the relaxed shape: 9.8 kcal/mol

O1: at (-1.876, 0.615, -1.397); force (41.7, -55.8, 13.5)
C2: at (-1.128, -0.378, -1.192); force (-48.3, 53.3, -7.2)
C3: at (0.112, -0.621, -1.973); force (32.2, -8.6, -7.4)
C4: at (1.139, 0.472, -1.869); force (34.9, 20.0, 6.0)
C5: at (0.847, 1.889, -1.616); force (-6.1, -26.1, 23.1)
O6: at (1.354, 1.044, -0.531); force (-6.2, -5.9, -23.7)
N7: at (-1.452, -1.418, -0.332); force (-2.1, 21.9, 82.4)
C8: at (-1.428, -1.239, 0.994); force (-1.8, -6.9, -78.7)
C9: at (-0.963, -0.053, 1.790); force (-15.5, 27.6, -37.9)
C10: at (0.299, -0.374, 2.532); force (4.1, -20.1, -5.0)
O11: at (1.309, -0.818, 1.646); force (-1.2, -0.9, 9.5)
H12: at (0.607, -1.551, -1.631); force (-9.8, 8.8, -5.4)
H13: at (-0.113, -0.714, -3.035); force (-5.5, -4.0, -0.4)
H14: at (2.124, 0.301, -2.395); force (-30.0, -2.8, 14.0)
H15: at (-0.176, 2.167, -1.461); force (-6.7, 5.0, -2.8)
H16: at (1.552, 2.634, -1.874); force (10.5, 13.4, -11.7)
H17: at (-1.773, -2.099, 1.533); force (-0.9, -8.8, 8.8)
H18: at (-1.764, 0.224, 2.488); force (3.3, -0.8, -1.6)
H19: at (-0.802, 0.821, 1.086); force (-4.1, -21.2, 19.1)
H20: at (0.091, -1.219, 3.182); force (4.1, 0.3, 7.8)
H21: at (0.617, 0.478, 3.113); force (3.2, 6.1, 7.1)
H22: at (1.468, -0.093, 1.043); force (4.2, 5.5, -9.5)

Bond to hydrogen, length, relaxed length, force on H away from its neighbour:
C3–H12 1.108 1.089 -13.4
C3–H13 1.090 1.091 1.9
C4–H14 1.130 1.083 -32.3
C5–H15 1.071 1.080 7.3
C5–H16 1.058 1.081 19.3
C8–H17 1.072 1.089 11.8
C9–H18 1.098 1.094 -3.6
C9–H19 1.134 1.090 -28.8
C10–H20 1.086 1.090 3.6
C10–H21 1.079 1.094 9.6
O11–H22 0.956 0.964 10.9

CP(C)[C@H]1O[C@H]1c1cccs1:

Energy above the relaxed shape: 5.0 kcal/mol

C1: at (-0.848, 3.006, -0.912); force (-8.6, -60.4, -107.4)
P2: at (-0.776, 1.180, -0.524); force (0.4, 7.7, 6.9)
C3: at (-0.541, 0.447, -2.195); force (-0.1, 6.1, -1.6)
C4: at (0.990, 1.136, -0.037); force (0.0, -1.9, 0.6)
O5: at (1.292, 1.172, 1.371); force (-0.1, 0.2, -0.5)
C6: at (1.578, -0.025, 0.660); force (-0.2, 0.1, 0.1)
C7: at (0.787, -1.215, 1.034); force (0.4, 0.2, 0.1)
C8: at (-0.252, -1.297, 1.916); force (-0.6, 0.9, 0.7)
C9: at (-0.787, -2.611, 2.008); force (-0.4, 0.2, 0.7)
C10: at (-0.143, -3.497, 1.195); force (0.0, -0.8, -0.3)
S11: at (1.119, -2.743, 0.316); force (0.3, -0.1, -0.4)
H12: at (-1.812, 3.163, -1.460); force (14.9, 1.6, 15.5)
H13: at (-0.788, 3.565, -0.082); force (4.6, 46.2, 66.5)
H14: at (-0.051, 3.244, -1.666); force (-11.3, 0.6, 19.1)
H15: at (-0.329, -0.617, -2.094); force (-0.2, 0.4, 1.4)
H16: at (-1.462, 0.558, -2.766); force (0.2, -0.2, -0.2)
H17: at (0.273, 0.924, -2.744); force (-0.3, -0.4, -0.3)
H18: at (1.674, 1.737, -0.635); force (0.1, 0.2, -0.1)
H19: at (2.636, -0.200, 0.498); force (0.4, -0.1, 0.0)
H20: at (-0.611, -0.441, 2.467); force (0.3, -0.7, -0.5)
H21: at (-1.609, -2.885, 2.651); force (0.1, 0.0, -0.2)
H22: at (-0.335, -4.549, 1.068); force (0.1, 0.3, 0.0)

Bond to hydrogen, length, relaxed length, force on H away from its neighbour:
C1–H12 1.120 1.090 -20.2
C1–H13 1.002 1.089 81.1
C1–H14 1.123 1.091 -20.7
C3–H15 1.090 1.090 -0.3
C3–H16 1.089 1.089 -0.1
C3–H17 1.092 1.092 -0.2
C4–H18 1.089 1.089 0.2
C6–H19 1.085 1.085 0.4
C8–H20 1.079 1.079 -0.9
C9–H21 1.079 1.079 -0.2
C10–H22 1.077 1.077 -0.3